Conformers, computed (isolated molecules, atoms numbered as in the SMILES, hydrogens last, machine-learned potential, ±0.4 kJ/mol)

**CCNS(=O)(=O)CC(=O)O**

{"conformer": "1", "shape": "C1-C2-N3-S4 167°; C2-N3-S4-O5 179°; N3-S4-C7-C8 63°; S4-C7-C8-O9 -59°; C7-C8-O10-H19 -179°", "energy_above_the_lowest_kj_per_mol": 0.00}
{"conformer": "2", "shape": "C1-C2-N3-S4 -167°; C2-N3-S4-O5 47°; N3-S4-C7-C8 -73°; S4-C7-C8-O9 -121°; C7-C8-O10-H19 -179°", "energy_above_the_lowest_kj_per_mol": 6.67}
{"conformer": "3", "shape": "C1-C2-N3-S4 -158°; C2-N3-S4-O5 45°; N3-S4-C7-C8 63°; S4-C7-C8-O9 -134°; C7-C8-O10-H19 -10°; hydrogen bond O10-H···O5 1.86 Å", "energy_above_the_lowest_kj_per_mol": 7.15}
{"conformer": "4", "shape": "C1-C2-N3-S4 -84°; C2-N3-S4-O5 148°; N3-S4-C7-C8 63°; S4-C7-C8-O9 -135°; C7-C8-O10-H19 -9°; hydrogen bond O10-H···O6 1.86 Å", "energy_above_the_lowest_kj_per_mol": 7.80}
{"conformer": "5", "shape": "C1-C2-N3-S4 86°; C2-N3-S4-O5 -8°; N3-S4-C7-C8 -67°; S4-C7-C8-O9 39°; C7-C8-O10-H19 -178°", "energy_above_the_lowest_kj_per_mol": 8.70}

**c1c(N[C@H]2CNCOC2)c2c(c3c1SCC3)CCC2**

{"conformer": "1", "shape": "C1-C2-N3-C4 -24°; C2-N3-C4-C5 174°; N3 on C4 equatorial", "energy_above_the_lowest_kj_per_mol": 0.00}
{"conformer": "2", "shape": "C1-C2-N3-C4 -20°; C2-N3-C4-C5 93°; N3 on C4 equatorial", "energy_above_the_lowest_kj_per_mol": 2.87}
{"conformer": "3", "shape": "C1-C2-N3-C4 141°; C2-N3-C4-C5 -171°; N3 on C4 equatorial", "energy_above_the_lowest_kj_per_mol": 10.23}
{"conformer": "4", "shape": "C1-C2-N3-C4 -88°; C2-N3-C4-C5 74°; N3 on C4 equatorial", "energy_above_the_lowest_kj_per_mol": 14.46}
{"conformer": "5", "shape": "C1-C2-N3-C4 20°; C2-N3-C4-C5 -76°; N3 on C4 equatorial", "energy_above_the_lowest_kj_per_mol": 16.02}

**Cc1c(NC(=O)[C@]23CCCC[C@H]2OCS3)ccc2ccccc12**

{"conformer": "1", "shape": "C2-C3-N4-C5 59°; C3-N4-C5-O6 -3°; N4-C5-C7-C8 -123°; C5 on C7 equatorial; S15 on C7 axial; O13 on C12 equatorial", "energy_above_the_lowest_kj_per_mol": 0.00}
{"conformer": "2", "shape": "C2-C3-N4-C5 62°; C3-N4-C5-O6 -8°; N4-C5-C7-C8 -163°; C5 on C7 axial; S15 on C7 equatorial; O13 on C12 axial", "energy_above_the_lowest_kj_per_mol": 2.30}
{"conformer": "3", "shape": "C2-C3-N4-C5 -173°; C3-N4-C5-O6 -2°; N4-C5-C7-C8 160°; C5 on C7 equatorial; S15 on C7 axial; O13 on C12 equatorial; hydrogen bond N4-H···O13 1.92 Å", "energy_above_the_lowest_kj_per_mol": 5.79}
{"conformer": "4", "shape": "C2-C3-N4-C5 -64°; C3-N4-C5-O6 10°; N4-C5-C7-C8 -67°; C5 on C7 axial; S15 on C7 equatorial; O13 on C12 axial", "energy_above_the_lowest_kj_per_mol": 5.90}
{"conformer": "5", "shape": "C2-C3-N4-C5 162°; C3-N4-C5-O6 3°; N4-C5-C7-C8 -58°; C5 on C7 axial; S15 on C7 equatorial; O13 on C12 axial", "energy_above_the_lowest_kj_per_mol": 7.78}

**Cc1c(NC(=O)[C@]23CCCC[C@@H]2OCS3)ccc2ccccc12**

{"conformer": "1", "shape": "C2-C3-N4-C5 150°; C3-N4-C5-O6 -3°; N4-C5-C7-C8 159°; C5 on C7 axial; S15 on C7 equatorial; O13 on C12 equatorial; hydrogen bond N4-H···O13 1.93 Å", "energy_above_the_lowest_kj_per_mol": 0.00}
{"conformer": "2", "shape": "C2-C3-N4-C5 -60°; C3-N4-C5-O6 7°; N4-C5-C7-C8 160°; C5 on C7 axial; S15 on C7 equatorial; O13 on C12 equatorial; hydrogen bond N4-H···O13 1.96 Å", "energy_above_the_lowest_kj_per_mol": 0.14}
{"conformer": "3", "shape": "C2-C3-N4-C5 -179°; C3-N4-C5-O6 -2°; N4-C5-C7-C8 157°; C5 on C7 axial; S15 on C7 equatorial; O13 on C12 equatorial; hydrogen bond N4-H···O13 1.92 Å", "energy_above_the_lowest_kj_per_mol": 0.76}
{"conformer": "4", "shape": "C2-C3-N4-C5 -163°; C3-N4-C5-O6 2°; N4-C5-C7-C8 -130°; C5 on C7 axial; S15 on C7 equatorial; O13 on C12 equatorial", "energy_above_the_lowest_kj_per_mol": 14.06}
{"conformer": "5", "shape": "C2-C3-N4-C5 -165°; C3-N4-C5-O6 -1°; N4-C5-C7-C8 158°; hydrogen bond N4-H···O13 1.98 Å", "energy_above_the_lowest_kj_per_mol": 20.41}

**O=S(=O)(c1cnn[nH]1)c1ccnn1CO[C@H]1CCCS1**

{"conformer": "1", "shape": "O1-S2-C4-C5 139°; O1-S2-C9-C10 -153°; N12-N13-C14-O15 -100°; N13-C14-O15-C16 67°; C14-O15-C16-C17 158°; hydrogen bond N8-H···O15 1.96 Å", "energy_above_the_lowest_kj_per_mol": 0.00}
{"conformer": "2", "shape": "O1-S2-C4-C5 -151°; O1-S2-C9-C10 -14°; N12-N13-C14-O15 -104°; N13-C14-O15-C16 66°; C14-O15-C16-C17 158°", "energy_above_the_lowest_kj_per_mol": 9.06}
{"conformer": "3", "shape": "O1-S2-C4-C5 125°; O1-S2-C9-C10 -159°; N12-N13-C14-O15 -108°; N13-C14-O15-C16 -166°; C14-O15-C16-C17 176°; hydrogen bond N8-H···O15 1.90 Å", "energy_above_the_lowest_kj_per_mol": 16.05}
{"conformer": "4", "shape": "O1-S2-C4-C5 159°; O1-S2-C9-C10 15°; N12-N13-C14-O15 113°; N13-C14-O15-C16 -96°; C14-O15-C16-C17 73°", "energy_above_the_lowest_kj_per_mol": 16.95}
{"conformer": "5", "shape": "O1-S2-C4-C5 175°; O1-S2-C9-C10 -25°; N12-N13-C14-O15 -113°; N13-C14-O15-C16 179°; C14-O15-C16-C17 78°", "energy_above_the_lowest_kj_per_mol": 24.92}

**COc1ccc([C@H](Br)CC(F)F)cc1**

{"conformer": "1", "shape": "C1-O2-C3-C4 -179°; C5-C6-C7-Br8 75°; C6-C7-C9-C10 -172°; C7-C9-C10-F11 61°", "energy_above_the_lowest_kj_per_mol": 0.00}
{"conformer": "2", "shape": "C1-O2-C3-C4 2°; C5-C6-C7-Br8 -115°; C6-C7-C9-C10 -60°; C7-C9-C10-F11 -62°", "energy_above_the_lowest_kj_per_mol": 0.38}
{"conformer": "3", "shape": "C1-O2-C3-C4 180°; C5-C6-C7-Br8 -106°; C6-C7-C9-C10 -172°; C7-C9-C10-F11 61°", "energy_above_the_lowest_kj_per_mol": 0.64}
{"conformer": "4", "shape": "C1-O2-C3-C4 0°; C5-C6-C7-Br8 -114°; C6-C7-C9-C10 -71°; C7-C9-C10-F11 65°", "energy_above_the_lowest_kj_per_mol": 8.51}
{"conformer": "5", "shape": "C1-O2-C3-C4 -180°; C5-C6-C7-Br8 44°; C6-C7-C9-C10 62°; C7-C9-C10-F11 167°", "energy_above_the_lowest_kj_per_mol": 13.36}